# Effects of one substituent, computed (gas phase, 298.15 K, ±2 kJ/mol)

## Bond dissociation enthalpy

| substituent | molecule | product | bond dissociation enthalpy (kJ/mol) |
| --- | --- | --- | --- |
| trifluoromethyl | N#CCCCCCC(F)(F)F | N#CCCC[CH]CC(F)(F)F + [H] | 415 |
| phenyl | N#CCCCCCc1ccccc1 | N#CCCC[CH]Cc1ccccc1 + [H] | 413 |
| aminomethyl | N#CCCCCCCN | N#CCCC[CH]CCN + [H] | 403 |
| chloro | N#CCCCCCCl | N#CCCC[CH]CCl + [H] | 411 |
| mercapto | N#CCCCCCS | N#CCCC[CH]CS + [H] | 409 |
| carboxy | N#CCCCCCC(=O)O | N#CCCC[CH]CC(=O)O + [H] | 418 |
| methyl | CCCCCCC#N | CC[CH]CCCC#N + [H] | 415 |
| isopropyl | CC(C)CCCCCC#N | CC(C)C[CH]CCCC#N + [H] | 413 |
| methoxy | COCCCCCC#N | COC[CH]CCCC#N + [H] | 414 |
| methoxycarbonyl | COC(=O)CCCCCC#N | COC(=O)C[CH]CCCC#N + [H] | 415 |
| tert-butyl | CC(C)(C)CCCCCC#N | CC(C)(C)C[CH]CCCC#N + [H] | 412 |
| methylthio | CSCCCCCC#N | CSC[CH]CCCC#N + [H] | 409 |
| formyl | N#CCCCCCC=O | N#CCCC[CH]CC=O + [H] | 413 |
| bromo | N#CCCCCCBr | N#CCCC[CH]CBr + [H] | 405 |
| acetoxy | CC(=O)OCCCCCC#N | CC(=O)OC[CH]CCCC#N + [H] | 408 |
| carbamoyl | N#CCCCCCC(N)=O | N#CCCC[CH]CC(N)=O + [H] | 413 |
| acetyl | CC(=O)CCCCCC#N | CC(=O)C[CH]CCCC#N + [H] | 415 |
| nitro | N#CCCCCC[N+](=O)[O-] | N#CCCC[CH]C[N+](=O)[O-] + [H] | 414 |
| vinyl | C=CCCCCCC#N | C=CC[CH]CCCC#N + [H] | 416 |
| H | CCCCCC#N | C[CH]CCCC#N + [H] | 414 |
| acetamido | CC(=O)NCCCCCC#N | CC(=O)NC[CH]CCCC#N + [H] | 416 |
| ethynyl | C#CCCCCCC#N | C#CC[CH]CCCC#N + [H] | 418 |
| hydroxy | N#CCCCCCO | N#CCCC[CH]CO + [H] | 416 |
| dimethylamino | CN(C)CCCCCC#N | CN(C)C[CH]CCCC#N + [H] | 411 |
| cyano | N#CCCCCCC#N | N#CC[CH]CCCC#N + [H] | 421 |
| fluoro | N#CCCCCCF | N#CCCC[CH]CF + [H] | 416 |
| benzyl | N#CCCCCCCc1ccccc1 | N#CCCC[CH]CCc1ccccc1 + [H] | 405 |
| hydroxymethyl | N#CCCCCCCO | N#CCCC[CH]CCO + [H] | 410 |
| methylsulfonyl | CS(=O)(=O)CCCCCC#N | CS(=O)(=O)C[CH]CCCC#N + [H] | 409 |
| ethyl | CCCCCCCC#N | CCC[CH]CCCC#N + [H] | 411 |
| cyclopropyl | N#CCCCCCC1CC1 | N#CCCC[CH]CC1CC1 + [H] | 415 |
| amino | N#CCCCCCN | N#CCCC[CH]CN + [H] | 414 |

| substituent | molecule | product | bond dissociation enthalpy (kJ/mol) |
| --- | --- | --- | --- |
| acetoxy | CC(=O)OC(C)CCC1CC1 | C[CH]OC(C)=O + [CH2]CC1CC1 | 374 |
| tert-butyl | CC(CCC1CC1)C(C)(C)C | C[CH]C(C)(C)C + [CH2]CC1CC1 | 357 |
| azidocarbonyl | CC(CCC1CC1)C(=O)N=[N+]=[N-] | C[CH]C(=O)N=[N+]=[N-] + [CH2]CC1CC1 | 339 |
| bromo | CC(Br)CCC1CC1 | C[CH]Br + [CH2]CC1CC1 | 373 |
| methoxycarbonyl | COC(=O)C(C)CCC1CC1 | C[CH]C(=O)OC + [CH2]CC1CC1 | 344 |
| dimethoxyphosphoryloxy | COP(=O)(OC)OC(C)CCC1CC1 | C[CH]OP(=O)(OC)OC + [CH2]CC1CC1 | 382 |
| carboxy | CC(CCC1CC1)C(=O)O | C[CH]C(=O)O + [CH2]CC1CC1 | 343 |
| H | CCCCC1CC1 | [CH2]C + [CH2]CC1CC1 | 370 |
| formyl | CC(C=O)CCC1CC1 | C[CH]C=O + [CH2]CC1CC1 | 328 |
| phosphonooxy | CC(CCC1CC1)OP(=O)(O)O | C[CH]OP(=O)(O)O + [CH2]CC1CC1 | 378 |
| benzyl | CC(CCC1CC1)Cc1ccccc1 | C[CH]Cc1ccccc1 + [CH2]CC1CC1 | 368 |
| dimethylamino | CC(CCC1CC1)N(C)C | C[CH]N(C)C + [CH2]CC1CC1 | 335 |
| methylsulfonyl | CC(CCC1CC1)S(C)(=O)=O | C[CH]S(C)(=O)=O + [CH2]CC1CC1 | 374 |
| cyano | CC(C#N)CCC1CC1 | C[CH]C#N + [CH2]CC1CC1 | 342 |
| amino | CC(N)CCC1CC1 | C[CH]N + [CH2]CC1CC1 | 344 |
| hydroxymethyl | CC(CO)CCC1CC1 | C[CH]CO + [CH2]CC1CC1 | 366 |
| isopropyl | CC(C)C(C)CCC1CC1 | C[CH]C(C)C + [CH2]CC1CC1 | 360 |
| chloro | CC(Cl)CCC1CC1 | C[CH]Cl + [CH2]CC1CC1 | 371 |
| methoxy | COC(C)CCC1CC1 | C[CH]OC + [CH2]CC1CC1 | 358 |
| cyclopropyl | CC(CCC1CC1)C1CC1 | C[CH]C1CC1 + [CH2]CC1CC1 | 360 |
| acetyl | CC(=O)C(C)CCC1CC1 | C[CH]C(C)=O + [CH2]CC1CC1 | 334 |
| methyl | CC(C)CCC1CC1 | C[CH]C + [CH2]CC1CC1 | 365 |
| hydroxy | CC(O)CCC1CC1 | C[CH]O + [CH2]CC1CC1 | 361 |
| trifluoromethyl | CC(CCC1CC1)C(F)(F)F | C[CH]C(F)(F)F + [CH2]CC1CC1 | 376 |
| mercapto | CC(S)CCC1CC1 | C[CH]S + [CH2]CC1CC1 | 349 |
| nitro | CC(CCC1CC1)[N+](=O)[O-] | C[CH][N+](=O)[O-] + [CH2]CC1CC1 | 367 |
| fluoro | CC(F)CCC1CC1 | C[CH]F + [CH2]CC1CC1 | 382 |
| acetamido | CC(=O)NC(C)CCC1CC1 | C[CH]NC(C)=O + [CH2]CC1CC1 | 348 |
| azido | CC(CCC1CC1)N=[N+]=[N-] | C[CH]N=[N+]=[N-] + [CH2]CC1CC1 | 340 |
| phenyl | CC(CCC1CC1)c1ccccc1 | C[CH]c1ccccc1 + [CH2]CC1CC1 | 321 |
| aminomethyl | CC(CN)CCC1CC1 | C[CH]CN + [CH2]CC1CC1 | 366 |
| methylthio | CSC(C)CCC1CC1 | C[CH]SC + [CH2]CC1CC1 | 343 |
| methylsulfonyloxy | CC(CCC1CC1)OS(C)(=O)=O | C[CH]OS(C)(=O)=O + [CH2]CC1CC1 | 378 |
| ethynyl | C#CC(C)CCC1CC1 | C#C[CH]C + [CH2]CC1CC1 | 326 |
| carbamoyl | CC(CCC1CC1)C(N)=O | C[CH]C(N)=O + [CH2]CC1CC1 | 346 |
| ethyl | CCC(C)CCC1CC1 | C[CH]CC + [CH2]CC1CC1 | 363 |
| vinyl | C=CC(C)CCC1CC1 | C=C[CH]C + [CH2]CC1CC1 | 308 |

## Deprotonation enthalpy

| substituent | molecule | product | deprotonation enthalpy (kJ/mol) |
| --- | --- | --- | --- |
| methylthio | C#CCC(=O)CSC | C#CCC(=O)[CH-]SC | 1472 |
| formyl | C#CCC(=O)CC=O | C#CCC(=O)[CH-]C=O | 1397 |
| vinyl | C#CCC(=O)CC=C | C#CCC(=O)[CH-]C=C | 1454 |
| carboxymethyl | C#CCC(=O)CCC(=O)O | C#CCC(=O)[CH-]CC(=O)O | 1415 |
| cyclopropyl | C#CCC(=O)CC1CC1 | C#CCC(=O)[CH-]C1CC1 | 1503 |
| oxiranyl | C#CCC(=O)CC1CO1 | C#CCC(=O)[CH-]C1CO1 | 1474 |
| dimethylamino | C#CCC(=O)CN(C)C | C#CCC(=O)[CH-]N(C)C | 1506 |
| benzyl | C#CCC(=O)CCc1ccccc1 | C#CCC(=O)[CH-]Cc1ccccc1 | 1487 |
| methylsulfonyl | C#CCC(=O)CS(C)(=O)=O | C#CCC(=O)[CH-]S(C)(=O)=O | 1406 |
| trifluoromethyl | C#CCC(=O)CC(F)(F)F | C#CCC(=O)[CH-]C(F)(F)F | 1442 |
| nitro | C#CCC(=O)C[N+](=O)[O-] | C#CCC(=O)[CH-][N+](=O)[O-] | 1370 |
| aminomethyl | C#CCC(=O)CCN | C#CCC(=O)[CH-]CN | 1503 |
| H | (2-oxopropyl)acetylene (C#CCC(C)=O) | C#CCC([CH2-])=O | 1519 |
| carboxy | C#CCC(=O)CC(=O)O | C#CCC(=O)[CH-]C(=O)O | 1372 |